Distorted molecules, calculated positions (Å), displacements from the relaxed shape (Å), forces (meV/Å, ±9) and work on the way back, half of force times distance (meV). Atoms in the order of the SMILES, hydrogens last

N#CC/C=C\C(=O)OCC#N

| atom | x (Å) | y (Å) | z (Å) | dx (Å) | dy (Å) | dz (Å) | Fx (meV/Å) | Fy (meV/Å) | Fz (meV/Å) | work (meV) |
| --- | --- | --- | --- | --- | --- | --- | --- | --- | --- | --- |
| N1 | 3.072 | 2.943 | -2.180 | 0.000 | 0.000 | 0.000 | -72 | -61 | 15 | 0 |
| C2 | 2.232 | 2.173 | -1.984 | 0.000 | 0.000 | 0.000 | 83 | 68 | -17 | 0 |
| C3 | 1.157 | 1.217 | -1.715 | 0.000 | 0.000 | 0.000 | 6 | -60 | 28 | 0 |
| C4 | 0.170 | 1.787 | -0.734 | 0.000 | 0.000 | 0.000 | 724 | -3702 | 397 | 0 |
| C5 | -0.469 | 1.119 | 0.232 | 0.000 | 0.000 | 0.000 | 30 | -47 | -10 | 0 |
| C6 | -0.295 | -0.318 | 0.508 | 0.000 | 0.000 | 0.000 | -10 | 6 | -4 | 0 |
| O7 | 0.354 | -1.113 | -0.124 | 0.000 | 0.000 | 0.000 | -7 | 10 | 13 | 0 |
| O8 | -0.991 | -0.662 | 1.621 | 0.000 | 0.000 | 0.000 | 9 | -14 | -6 | 0 |
| C9 | -0.905 | -2.042 | 1.962 | 0.000 | 0.000 | 0.000 | 0 | 17 | -5 | 0 |
| C10 | -1.762 | -2.859 | 1.095 | 0.000 | 0.000 | 0.000 | 0 | -12 | 7 | 0 |
| N11 | -2.452 | -3.507 | 0.433 | 0.000 | 0.000 | 0.000 | -2 | 3 | -3 | 0 |
| H12 | 0.649 | 1.006 | -2.658 | 0.000 | 0.000 | 0.000 | -3 | -11 | -16 | 0 |
| H13 | 1.574 | 0.278 | -1.362 | 0.000 | 0.000 | 0.000 | 1 | 7 | -14 | 0 |
| H14 | -0.023 | 2.758 | -0.830 | 0.018 | -0.085 | 0.008 | -761 | 3811 | -381 | 170 |
| H15 | -1.163 | 1.641 | 0.874 | 0.000 | 0.000 | 0.000 | 7 | -5 | -9 | 0 |
| H16 | -1.253 | -2.114 | 2.987 | 0.000 | 0.000 | 0.000 | -6 | -6 | 6 | 0 |
| H17 | 0.121 | -2.394 | 1.885 | 0.000 | 0.000 | 0.000 | 2 | -3 | -2 | 0 |

Sum of the work: 170 meV. Energy above the relaxed shape: 156 meV

C=CCCC(=O)O[C@@H](S)C=C

| atom | x (Å) | y (Å) | z (Å) | dx (Å) | dy (Å) | dz (Å) | Fx (meV/Å) | Fy (meV/Å) | Fz (meV/Å) | work (meV) |
| --- | --- | --- | --- | --- | --- | --- | --- | --- | --- | --- |
| C1 | 1.832 | 3.610 | -0.784 | 0.045 | 0.076 | -0.096 | -5016 | -3352 | 12022 | 817 |
| C2 | 1.783 | 2.392 | 0.010 | 0.073 | 0.043 | 0.093 | -80 | 2515 | -3696 | 121 |
| C3 | 0.843 | 2.168 | 1.235 | -0.075 | 0.072 | 0.073 | 6581 | -6825 | -2344 | 578 |
| C4 | -0.205 | 1.201 | 0.864 | 0.038 | 0.065 | -0.060 | -5200 | 266 | 862 | 116 |
| C5 | 0.175 | -0.139 | 0.545 | -0.039 | 0.121 | -0.056 | 7279 | -7354 | 1168 | 620 |
| O6 | 1.410 | -0.684 | 0.801 | 0.104 | 0.028 | -0.029 | -5888 | 3377 | -1279 | 240 |
| O7 | -0.746 | -1.024 | 0.103 | 0.036 | -0.050 | 0.065 | -1343 | 2576 | -85 | 91 |
| C8 | -0.488 | -2.379 | -0.213 | -0.005 | -0.035 | 0.009 | -686 | 46 | -441 | 1 |
| S9 | -0.565 | -3.409 | 1.266 | -0.032 | -0.054 | -0.021 | 2227 | 535 | 650 | 57 |
| C10 | -1.502 | -2.898 | -1.301 | -0.015 | -0.010 | -0.117 | 6984 | -2504 | 5199 | 344 |
| C11 | -2.478 | -2.214 | -1.591 | 0.065 | 0.005 | 0.049 | -8520 | 1595 | -5076 | 397 |
| H12 | 2.251 | 3.644 | -1.605 | -0.113 | -0.024 | -0.013 | 4228 | 471 | -7777 | 194 |
| H13 | 1.372 | 4.490 | -0.274 | 0.095 | 0.089 | 0.016 | 396 | -579 | -992 | 15 |
| H14 | 2.285 | 1.523 | -0.520 | 0.049 | 0.024 | -0.018 | -763 | 808 | 1218 | 20 |
| H15 | 1.569 | 1.650 | 2.005 | 0.003 | -0.024 | 0.074 | -1749 | 1206 | -962 | 53 |
| H16 | 0.516 | 3.021 | 1.477 | -0.005 | -0.018 | -0.062 | -2625 | 6257 | 2375 | 123 |
| H17 | -1.032 | 1.062 | 1.738 | -0.169 | 0.011 | -0.082 | 1932 | 243 | -1525 | 99 |
| H18 | -0.935 | 1.487 | 0.042 | -0.042 | 0.003 | -0.081 | 1105 | 301 | 625 | 48 |
| H19 | 0.483 | -2.404 | -0.591 | -0.043 | 0.008 | 0.032 | 1669 | -305 | -516 | 45 |
| H20 | 0.783 | -3.022 | 1.724 | 0.114 | -0.053 | -0.006 | -2317 | -614 | -766 | 114 |
| H21 | -1.316 | -3.943 | -1.412 | -0.015 | -0.034 | 0.079 | -273 | -496 | -746 | 19 |
| H22 | -3.297 | -2.778 | -2.303 | -0.072 | -0.092 | 0.032 | 1889 | 1747 | 1723 | 121 |
| H23 | -2.680 | -1.179 | -1.393 | 0.061 | 0.024 | -0.059 | 169 | 87 | 364 | 5 |

Sum of the work: 4238 meV. Energy above the relaxed shape: 4338 meV

N/C=C\O

| atom | x (Å) | y (Å) | z (Å) | dx (Å) | dy (Å) | dz (Å) | Fx (meV/Å) | Fy (meV/Å) | Fz (meV/Å) | work (meV) |
| --- | --- | --- | --- | --- | --- | --- | --- | --- | --- | --- |
| N1 | 0.780 | 0.817 | 0.344 | -0.033 | -0.018 | -0.010 | 2812 | 1007 | 260 | 57 |
| C2 | -0.015 | 0.235 | -0.653 | -0.006 | 0.034 | -0.016 | -1151 | -1687 | 1103 | 34 |
| C3 | -0.787 | -0.789 | -0.210 | -0.016 | 0.033 | 0.033 | 167 | 11 | -1879 | 32 |
| O4 | -0.819 | -1.266 | 1.041 | -0.023 | 0.006 | 0.010 | 51 | 174 | 155 | -1 |
| H5 | 1.810 | 0.817 | 0.093 | 0.017 | 0.034 | -0.018 | -1638 | -345 | 350 | 23 |
| H6 | 0.603 | 1.803 | 0.448 | 0.020 | -0.012 | -0.004 | -340 | 256 | 127 | 5 |
| H7 | -0.012 | 0.532 | -1.671 | 0.006 | 0.003 | -0.003 | -31 | 204 | -684 | -1 |
| H8 | -1.375 | -1.380 | -0.914 | 0.047 | -0.014 | -0.006 | -27 | 274 | 336 | 4 |
| H9 | -0.203 | -0.700 | 1.522 | -0.030 | 0.001 | 0.015 | 157 | 105 | 234 | 1 |

Sum of the work: 153 meV. Energy above the relaxed shape: 153 meV

CC(=O)O/C=C/C=N\CCl

| atom | x (Å) | y (Å) | z (Å) | dx (Å) | dy (Å) | dz (Å) | Fx (meV/Å) | Fy (meV/Å) | Fz (meV/Å) | work (meV) |
| --- | --- | --- | --- | --- | --- | --- | --- | --- | --- | --- |
| C1 | -1.033 | 3.652 | -0.159 | 0.043 | 0.006 | -0.040 | -2571 | -2067 | 4635 | 154 |
| C2 | -1.551 | 2.243 | -0.262 | -0.020 | 0.014 | -0.012 | 487 | -1560 | -119 | 15 |
| O3 | -2.647 | 1.810 | -0.474 | -0.003 | -0.039 | -0.007 | -437 | 992 | -69 | 18 |
| O4 | -0.522 | 1.351 | -0.069 | -0.058 | -0.028 | 0.011 | 932 | 350 | -206 | 33 |
| C5 | -0.731 | -0.003 | -0.214 | -0.010 | -0.044 | -0.046 | -931 | 2787 | 689 | 73 |
| C6 | 0.227 | -0.822 | 0.065 | -0.039 | 0.020 | 0.058 | 2809 | -3839 | -722 | 114 |
| C7 | -0.080 | -2.318 | -0.106 | -0.039 | -0.058 | -0.012 | 4540 | 2323 | 1113 | 163 |
| N8 | 0.795 | -3.265 | 0.007 | 0.042 | -0.007 | -0.012 | -1604 | 1135 | -754 | 33 |
| C9 | 2.161 | -2.886 | 0.197 | 0.011 | 0.098 | -0.039 | -983 | -7861 | 4696 | 482 |
| Cl10 | 2.428 | -2.380 | 1.937 | -0.049 | 0.026 | 0.029 | 97 | 56 | -619 | 11 |
| H11 | -1.867 | 4.259 | -0.304 | 0.058 | -0.050 | -0.062 | -1142 | 1289 | -147 | 61 |
| H12 | -0.323 | 3.827 | -0.812 | -0.002 | -0.029 | 0.062 | 3524 | 753 | -3257 | 115 |
| H13 | -0.615 | 3.783 | 0.885 | 0.002 | -0.010 | 0.029 | -501 | -77 | -1203 | 18 |
| H14 | -1.726 | -0.275 | -0.394 | 0.022 | -0.052 | -0.015 | -1215 | -378 | -334 | 1 |
| H15 | 1.311 | -0.565 | 0.154 | 0.047 | -0.065 | -0.085 | -1381 | 192 | 360 | 54 |
| H16 | -1.041 | -2.504 | -0.348 | 0.042 | -0.001 | -0.058 | -3106 | -1135 | -581 | 48 |
| H17 | 2.705 | -3.966 | 0.128 | -0.011 | -0.064 | -0.005 | -720 | 2914 | 124 | 90 |
| H18 | 2.578 | -2.249 | -0.394 | 0.032 | -0.025 | 0.042 | 2203 | 4127 | -3604 | 92 |

Sum of the work: 1574 meV. Energy above the relaxed shape: 1530 meV

CC(=O)O[C@@H](CP(C)C)P(C)C

| atom | x (Å) | y (Å) | z (Å) | dx (Å) | dy (Å) | dz (Å) | Fx (meV/Å) | Fy (meV/Å) | Fz (meV/Å) | work (meV) |
| --- | --- | --- | --- | --- | --- | --- | --- | --- | --- | --- |
| C1 | -1.346 | 2.858 | 1.794 | 0.003 | -0.010 | 0.010 | -910 | 1709 | 1083 | 4 |
| C2 | -0.719 | 1.564 | 1.576 | -0.001 | 0.031 | 0.038 | 1262 | -1050 | -2066 | 56 |
| O3 | -0.839 | 0.585 | 2.244 | 0.007 | 0.023 | 0.005 | -117 | -561 | 760 | 5 |
| O4 | 0.020 | 1.543 | 0.382 | 0.009 | -0.013 | -0.020 | -798 | 676 | 1425 | 22 |
| C5 | 0.571 | 0.281 | -0.019 | 0.004 | -0.019 | 0.024 | 33 | 1556 | -1969 | 38 |
| C6 | -0.233 | -0.200 | -1.231 | 0.019 | 0.015 | -0.017 | -865 | -988 | 2248 | 35 |
| P7 | -2.045 | -0.510 | -0.793 | -0.005 | -0.026 | 0.023 | 419 | 766 | -813 | 20 |
| C8 | -1.902 | -2.014 | 0.205 | -0.006 | -0.012 | 0.000 | 1148 | 152 | 116 | 4 |
| C9 | -2.533 | -1.224 | -2.434 | -0.005 | 0.022 | -0.019 | 185 | -130 | 613 | 8 |
| P10 | 2.336 | 0.683 | -0.531 | 0.004 | 0.021 | -0.032 | -559 | -337 | 1020 | 21 |
| C11 | 2.881 | -1.058 | -0.616 | -0.036 | 0.018 | 0.020 | 2389 | -191 | -1016 | 55 |
| C12 | 2.939 | 1.030 | 1.193 | -0.016 | -0.006 | 0.005 | 119 | 1071 | -622 | 6 |
| H13 | -1.716 | 2.933 | 2.864 | -0.020 | 0.010 | 0.054 | 390 | -167 | -1433 | 43 |
| H14 | -2.198 | 2.951 | 1.089 | -0.001 | -0.015 | -0.019 | 443 | -28 | 444 | 4 |
| H15 | -0.650 | 3.690 | 1.596 | 0.000 | 0.020 | 0.031 | -312 | -424 | 0 | 4 |
| H16 | 0.553 | -0.388 | 0.798 | 0.014 | 0.014 | 0.005 | -24 | -869 | 829 | 4 |
| H17 | 0.202 | -1.118 | -1.563 | 0.019 | 0.035 | 0.007 | 235 | -785 | -405 | 13 |
| H18 | -0.230 | 0.486 | -2.022 | -0.031 | -0.023 | 0.009 | 204 | 1203 | -1029 | 22 |
| H19 | -1.249 | -2.741 | -0.286 | 0.005 | 0.008 | -0.020 | -29 | -50 | 151 | 2 |
| H20 | -2.876 | -2.431 | 0.311 | 0.013 | -0.001 | -0.035 | -752 | -391 | 276 | 10 |
| H21 | -1.491 | -1.732 | 1.190 | 0.009 | 0.008 | 0.005 | -268 | -244 | -374 | 3 |
| H22 | -1.883 | -2.053 | -2.701 | -0.015 | 0.017 | -0.007 | 103 | -123 | -67 | 2 |
| H23 | -2.486 | -0.476 | -3.221 | 0.021 | 0.017 | -0.018 | -129 | 105 | 38 | 1 |
| H24 | -3.543 | -1.603 | -2.323 | 0.004 | 0.019 | 0.016 | -222 | 17 | -224 | 2 |
| H25 | 4.037 | -1.047 | -0.680 | 0.031 | 0.024 | -0.008 | -1727 | -58 | 180 | 28 |
| H26 | 2.562 | -1.547 | -1.543 | 0.004 | -0.021 | 0.017 | -61 | 180 | 122 | 1 |
| H27 | 2.604 | -1.685 | 0.214 | 0.006 | 0.000 | 0.003 | -202 | -90 | 477 | 0 |
| H28 | 2.546 | 2.010 | 1.529 | -0.019 | 0.010 | 0.017 | 288 | -473 | -240 | 7 |
| H29 | 2.628 | 0.287 | 1.902 | -0.038 | 0.015 | -0.008 | -99 | -497 | 273 | 3 |
| H30 | 4.031 | 1.086 | 1.145 | -0.011 | -0.020 | -0.014 | -142 | 22 | 204 | 1 |

Sum of the work: 424 meV. Energy above the relaxed shape: 431 meV